Bonds broken and formed, computed (isolated molecules, 298.15 K, bond dissociation enthalpies in kcal/mol, machine-learned potential, ±0.5 kcal/mol)

CC(=O)N1CCC(Cl)CC1 + CCl → CC(C)=O + ClC1CCN(Cl)CC1: ΔH 31.7 kcal/mol
  broken: C-N in CC(=O)N1CCC(Cl)CC1 91.3, C-Cl in CCl 83.6
  formed: C-C in CC(C)=O 84.2, N-Cl in ClC1CCN(Cl)CC1 59.0

CC(=O)N1CCC(S)CC1 + C → CC(=O)N1CCC(C)CC1 + S: ΔH -1.0 kcal/mol
  broken: C-S in CC(=O)N1CCC(S)CC1 74.6, C-H in C 104.7
  formed: C-C in CC(=O)N1CCC(C)CC1 89.4, S-H in S 90.9

CC(=O)N1CCCCC1 + S → SN1CCCCC1 + CC=O: ΔH 29.8 kcal/mol
  broken: N-C in CC(=O)N1CCCCC1 91.3, S-H in S 90.9
  formed: N-S in SN1CCCCC1 63.3, C-H in CC=O 89.1

CC(=O)NC1CCN(C(C)(C)C)CC1 + N → CC(=O)NC1CCN(N)CC1 + CC(C)C: ΔH 21.9 kcal/mol
  broken: N-C in CC(=O)NC1CCN(C(C)(C)C)CC1 76.2, N-H in N 107.2
  formed: N-N in CC(=O)NC1CCN(N)CC1 64.7, C-H in CC(C)C 96.8